Isomers of C12H13F4N3O4S (calculated, isolated molecules, 298.15 K, machine-learned potential, ±1.4 kJ/mol)

isomer: ΔH relative to the lowest isomer listed (kJ/mol)
- O=C(F)[C@]1(/C=C/c2cnn[nH]2)CC[C@](O)([C@H](O)OC(F)(F)F)CS1: 10
- O=C(F)[C@]1(/C=C/c2cnn[nH]2)CC[C@](O)([C@@H](O)OC(F)(F)F)CS1: 3
- O=C(F)[C@]1(/C=C\c2cnn[nH]2)CC[C@](O)([C@@H](O)OC(F)(F)F)CS1: 0